# Bond lengths and angles, computed (isolated molecules, atoms numbered as in the SMILES, hydrogens last)

## CC(=O)OC[C@@H](C)CCO

| bond | length (Å) |
| --- | --- |
| C1-C2 | 1.499 |
| C2=O3 | 1.210 |
| C2-O4 | 1.335 |
| O4-C5 | 1.445 |
| C5-C6 | 1.521 |
| C6-C7 | 1.525 |
| C6-C8 | 1.533 |
| C8-C9 | 1.524 |
| C9-O10 | 1.414 |

| angle | value (degrees) |
| --- | --- |
| C1-C2-O3 | 124.4 |
| C1-C2-O4 | 110.9 |
| O3-C2-O4 | 124.7 |
| C2-O4-C5 | 118.2 |
| O4-C5-C6 | 111.3 |
| C5-C6-C7 | 108.6 |
| C5-C6-C8 | 113.9 |
| C7-C6-C8 | 112.4 |
| C6-C8-C9 | 116.1 |
| C8-C9-O10 | 114.4 |

## CC(C)C[C@@H](C)CC#N

| bond | length (Å) |
| --- | --- |
| C1-C2 | 1.524 |
| C2-C3 | 1.524 |
| C2-C4 | 1.528 |
| C4-C5 | 1.527 |
| C5-C6 | 1.523 |
| C5-C7 | 1.536 |
| C7-C8 | 1.464 |
| C8#N9 | 1.156 |

| angle | value (degrees) |
| --- | --- |
| C1-C2-C3 | 110.3 |
| C1-C2-C4 | 109.5 |
| C3-C2-C4 | 112.1 |
| C2-C4-C5 | 116.4 |
| C4-C5-C6 | 110.5 |
| C4-C5-C7 | 112.2 |
| C6-C5-C7 | 110.6 |
| C5-C7-C8 | 112.0 |
| C7-C8-N9 | 178.3 |

## CC(C)CC(C)CC(C)C

| bond | length (Å) |
| --- | --- |
| C1-C2 | 1.524 |
| C2-C3 | 1.524 |
| C2-C4 | 1.529 |
| C4-C5 | 1.530 |
| C5-C6 | 1.525 |
| C5-C7 | 1.529 |
| C7-C8 | 1.529 |
| C8-C9 | 1.524 |
| C8-C10 | 1.524 |

| angle | value (degrees) |
| --- | --- |
| C1-C2-C3 | 110.3 |
| C1-C2-C4 | 109.6 |
| C3-C2-C4 | 111.8 |
| C2-C4-C5 | 116.7 |
| C4-C5-C6 | 109.3 |
| C4-C5-C7 | 111.1 |
| C6-C5-C7 | 111.7 |
| C5-C7-C8 | 116.2 |
| C7-C8-C9 | 109.8 |
| C7-C8-C10 | 111.7 |
| C9-C8-C10 | 110.3 |

## CC(C)C[C@@H](C)CC(F)(F)F

| bond | length (Å) |
| --- | --- |
| C1-C2 | 1.524 |
| C2-C3 | 1.524 |
| C2-C4 | 1.529 |
| C4-C5 | 1.530 |
| C5-C6 | 1.526 |
| C5-C7 | 1.528 |
| C7-C8 | 1.505 |
| C8-F9 | 1.340 |
| C8-F10 | 1.342 |
| C8-F11 | 1.341 |

| angle | value (degrees) |
| --- | --- |
| C1-C2-C3 | 110.4 |
| C1-C2-C4 | 109.5 |
| C3-C2-C4 | 111.9 |
| C2-C4-C5 | 117.1 |
| C4-C5-C6 | 109.4 |
| C4-C5-C7 | 109.9 |
| C6-C5-C7 | 112.8 |
| C5-C7-C8 | 115.4 |
| C7-C8-F9 | 113.1 |
| C7-C8-F10 | 110.9 |
| C7-C8-F11 | 112.1 |
| F9-C8-F10 | 106.5 |
| F9-C8-F11 | 107.0 |
| F10-C8-F11 | 106.9 |

## CC(C)C[C@@H](C)CC1CC1

| bond | length (Å) |
| --- | --- |
| C1-C2 | 1.524 |
| C2-C3 | 1.524 |
| C2-C4 | 1.529 |
| C4-C5 | 1.529 |
| C5-C6 | 1.525 |
| C5-C7 | 1.529 |
| C7-C8 | 1.506 |
| C8-C9 | 1.502 |
| C9-C10 | 1.506 |
| C10-C8 | 1.501 |

| angle | value (degrees) |
| --- | --- |
| C1-C2-C3 | 110.3 |
| C1-C2-C4 | 109.7 |
| C3-C2-C4 | 112.0 |
| C2-C4-C5 | 116.8 |
| C4-C5-C6 | 109.4 |
| C4-C5-C7 | 111.7 |
| C6-C5-C7 | 111.5 |
| C5-C7-C8 | 114.0 |
| C7-C8-C9 | 118.5 |
| C7-C8-C10 | 119.3 |
| C9-C8-C10 | 60.2 |
| C8-C9-C10 | 59.9 |
| C9-C10-C8 | 59.9 |

## CC(C)C[C@@H](C)CF

| bond | length (Å) |
| --- | --- |
| C1-C2 | 1.524 |
| C2-C3 | 1.524 |
| C2-C4 | 1.528 |
| C4-C5 | 1.529 |
| C5-C6 | 1.523 |
| C5-C7 | 1.512 |
| C7-F8 | 1.391 |

| angle | value (degrees) |
| --- | --- |
| C1-C2-C3 | 110.3 |
| C1-C2-C4 | 109.8 |
| C3-C2-C4 | 111.8 |
| C2-C4-C5 | 115.7 |
| C4-C5-C6 | 112.6 |
| C4-C5-C7 | 108.2 |
| C6-C5-C7 | 110.6 |
| C5-C7-F8 | 110.6 |